# Computed conformers (isolated molecules, atoms numbered as in the SMILES, hydrogens last, ±0.4 kJ/mol)

## CSCC[C@H](C)C=O

| conformer | shape | energy above the lowest (kJ/mol) |
| --- | --- | --- |
| 1 | C1-S2-C3-C4 -70°; S2-C3-C4-C5 -52°; C3-C4-C5-C6 -160°; C4-C5-C7-O8 48° | 0.00 |
| 2 | C1-S2-C3-C4 68°; S2-C3-C4-C5 54°; C3-C4-C5-C6 49°; C4-C5-C7-O8 -52° | 0.10 |
| 3 | C1-S2-C3-C4 70°; S2-C3-C4-C5 62°; C3-C4-C5-C6 -170°; C4-C5-C7-O8 6° | 2.93 |
| 4 | C1-S2-C3-C4 -65°; S2-C3-C4-C5 -56°; C3-C4-C5-C6 -61°; C4-C5-C7-O8 -3° | 3.80 |
| 5 | C1-S2-C3-C4 73°; S2-C3-C4-C5 -180°; C3-C4-C5-C6 -168°; C4-C5-C7-O8 9° | 4.61 |

## C#C[C@H](C)CC(C)=O

| conformer | shape | energy above the lowest (kJ/mol) |
| --- | --- | --- |
| 1 | C2-C3-C5-C6 -167°; C3-C5-C6-C7 -168° | 0.00 |
| 2 | C2-C3-C5-C6 -63°; C3-C5-C6-C7 112° | 2.94 |
| 3 | C2-C3-C5-C6 -56°; C3-C5-C6-C7 -45° | 5.60 |
| 4 | C2-C3-C5-C6 62°; C3-C5-C6-C7 -100° | 6.48 |
| 5 | C2-C3-C5-C6 -174°; C3-C5-C6-C7 78° | 7.27 |